## Conformers, calculated (isolated molecules, atoms numbered as in the SMILES, hydrogens last, ±0.1 kcal/mol)

### CC(=O)c1ccc(O)cc1Br

conformer: shape | energy above the lowest (kcal/mol)
- 1: C1-C2-C4-C5 -146°; C6-C7-O8-H17 -1° | 0.00
- 2: C1-C2-C4-C5 -26°; C6-C7-O8-H17 -180° | 0.86

### NCC[C@H](Cl)Br

- 1: H7-N1-C2-C3 169°; N1-C2-C3-C4 -60°; C2-C3-C4-Cl5 -67° | 0.00
- 2: H7-N1-C2-C3 -70°; N1-C2-C3-C4 56°; C2-C3-C4-Cl5 -177° | 1.37
- 3: H7-N1-C2-C3 -173°; N1-C2-C3-C4 -177°; C2-C3-C4-Cl5 -64° | 1.58
- 4: H7-N1-C2-C3 -61°; N1-C2-C3-C4 -178°; C2-C3-C4-Cl5 -64° | 1.59
- 5: H7-N1-C2-C3 -67°; N1-C2-C3-C4 -175°; C2-C3-C4-Cl5 -63° | 1.64

### C=C[C@H](N/C=C\P(C)C)c1ccc(C)cc1

- 1: C1-C2-C3-N4 -118°; C2-C3-N4-C5 178°; C3-N4-C5-C6 -150°; C5-C6-P7-C8 -119°; C2-C3-C10-C11 -100° | 0.00
- 2: C1-C2-C3-N4 -118°; C2-C3-N4-C5 179°; C3-N4-C5-C6 -150°; C5-C6-P7-C8 -118°; C2-C3-C10-C11 76° | 0.03
- 3: C1-C2-C3-N4 -122°; C2-C3-N4-C5 62°; C3-N4-C5-C6 150°; C5-C6-P7-C8 -139°; C2-C3-C10-C11 80° | 0.11
- 4: C1-C2-C3-N4 -123°; C2-C3-N4-C5 62°; C3-N4-C5-C6 149°; C5-C6-P7-C8 -135°; C2-C3-C10-C11 -100° | 0.12
- 5: C1-C2-C3-N4 11°; C2-C3-N4-C5 180°; C3-N4-C5-C6 -149°; C5-C6-P7-C8 -120°; C2-C3-C10-C11 -109° | 0.22

### C[C@H]1CC[C@H](C#N)CC1(Br)Br

- 1: C1 on C2 equatorial; C6 on C5 equatorial; Br10 on C9 axial; Br11 on C9 equatorial | 0.00
- 2: C1 on C2 axial; C6 on C5 axial; Br10 on C9 axial; Br11 on C9 equatorial | 5.14
- 3: differs in other angles | 7.72

### C[C@H]1CC[C@@H](C#N)CC1(Br)Br

- 1: C1 on C2 axial; C6 on C5 equatorial; Br10 on C9 axial; Br11 on C9 equatorial | 0.00
- 2: C1 on C2 equatorial; C6 on C5 axial; Br10 on C9 equatorial; Br11 on C9 axial | 0.60
- 3: differs in other angles | 4.59
- 4: differs in other angles | 5.50

### CS(=O)(=O)[C@]1(C(=O)O)CN(C(F)F)C[C@](/C=N\O)(NN)C1

- 1: C1-S2-C5-C6 66°; S2-C5-C6-O7 -83°; C5-C6-O8-H25 -178°; C9-N10-C11-F12 61°; C14-C15-C16-N17 -167°; S2 on C5 equatorial; C6 on C5 axial; C11 on N10 equatorial; C16 on C15 axial; N19 on C15 equatorial; hydrogen bond N19-H···O18 2.22 Å | 0.00
- 2: C1-S2-C5-C6 54°; S2-C5-C6-O7 -118°; C5-C6-O8-H25 -16°; C9-N10-C11-F12 -72°; C14-C15-C16-N17 -68°; S2 on C5 equatorial; C6 on C5 axial; C11 on N10 equatorial; C16 on C15 axial; N19 on C15 equatorial; hydrogen bond O8-H···O4 1.95 Å; hydrogen bond N19-H···O18 2.19 Å | 2.72
- 3: C1-S2-C5-C6 -74°; S2-C5-C6-O7 -105°; C5-C6-O8-H25 179°; C9-N10-C11-F12 58°; C14-C15-C16-N17 -170°; S2 on C5 equatorial; C6 on C5 axial; C11 on N10 equatorial; C16 on C15 axial; N19 on C15 equatorial; hydrogen bond N19-H···O18 2.22 Å | 3.51
- 4: C1-S2-C5-C6 66°; S2-C5-C6-O7 -80°; C5-C6-O8-H25 -175°; C9-N10-C11-F12 60°; C14-C15-C16-N17 -63°; S2 on C5 equatorial; C6 on C5 axial; C11 on N10 equatorial; C16 on C15 axial; N19 on C15 equatorial; hydrogen bond N19-H···O18 2.13 Å | 4.06
- 5: C1-S2-C5-C6 -167°; S2-C5-C6-O7 100°; C5-C6-O8-H25 177°; C9-N10-C11-F12 60°; C14-C15-C16-N17 -66°; S2 on C5 equatorial; C6 on C5 axial; C11 on N10 equatorial; C16 on C15 axial; N19 on C15 equatorial; hydrogen bond N19-H···O18 2.17 Å | 5.08